Dissociation curves, calculated (isolated molecules, molecules kept rigid in the shapes that they have in contact, zero with the same shapes far apart, machine-learned potential, ±0.1 kcal/mol):

CCC(C)=O (2-butanone) and Fc1ccccc1 (fluorobenzene), C···C

| distance (Å) | energy (kcal/mol) |
| --- | --- |
| 2.87 | -2.0 |
| 3.07 | -4.2 |
| 3.27 | -4.6 |
| 3.47 | -4.4 |
| 3.67 | -3.8 |
| 3.97 | -3.0 |
| 4.27 | -2.2 |
| 4.77 | -1.4 |
| 5.27 | -0.8 |
| 6.27 | -0.4 |
| 7.27 | -0.2 |
| 9.27 | -0.1 |

CN(C)[C@@H](O)Cl and c1ccsc1 (thiophene), Cl···C

| distance (Å) | energy (kcal/mol) |
| --- | --- |
| 3.36 | -3.0 |
| 3.56 | -4.9 |
| 3.76 | -5.4 |
| 3.96 | -5.1 |
| 4.16 | -4.5 |
| 4.46 | -3.5 |
| 4.76 | -2.6 |
| 5.26 | -1.5 |
| 5.76 | -0.9 |
| 6.76 | -0.3 |
| 7.76 | -0.1 |
| 9.76 | 0.0 |

NCCCF and N (ammonia), C···N

| distance (Å) | energy (kcal/mol) |
| --- | --- |
| 2.90 | -2.9 |
| 3.10 | -4.8 |
| 3.30 | -5.2 |
| 3.50 | -4.9 |
| 3.70 | -4.4 |
| 4.00 | -3.5 |
| 4.30 | -2.6 |
| 4.80 | -1.6 |
| 5.30 | -1.0 |
| 6.30 | -0.4 |
| 7.30 | -0.2 |
| 9.30 | -0.1 |

C=CC(=C)Cl and FC(F)F (fluoroform), Cl···H

| distance (Å) | energy (kcal/mol) |
| --- | --- |
| 2.48 | -1.6 |
| 2.68 | -2.7 |
| 2.88 | -2.9 |
| 3.08 | -2.8 |
| 3.28 | -2.5 |
| 3.58 | -2.1 |
| 3.88 | -1.6 |
| 4.38 | -1.1 |
| 4.88 | -0.7 |
| 5.88 | -0.3 |
| 6.88 | -0.2 |
| 8.88 | -0.1 |

CC(C)N1CC1 and NC=O (formamide), N···H

| distance (Å) | energy (kcal/mol) |
| --- | --- |
| 1.53 | -3.9 |
| 1.73 | -9.2 |
| 1.93 | -10.4 |
| 2.13 | -9.8 |
| 2.33 | -8.5 |
| 2.63 | -6.4 |
| 2.93 | -4.7 |
| 3.43 | -2.7 |
| 3.93 | -1.6 |
| 4.93 | -0.6 |
| 5.93 | -0.3 |
| 7.93 | -0.1 |

N=CCN and N (ammonia), N···H

| distance (Å) | energy (kcal/mol) |
| --- | --- |
| 1.86 | -2.6 |
| 2.06 | -4.7 |
| 2.26 | -5.2 |
| 2.46 | -4.9 |
| 2.66 | -4.3 |
| 2.96 | -3.2 |
| 3.26 | -2.3 |
| 3.76 | -1.2 |
| 4.26 | -0.6 |
| 5.26 | -0.2 |
| 6.26 | 0.0 |
| 8.26 | 0.0 |